# Calculated bond lengths and angles of CS(=O)(=O)CSSCC(F)F (isolated molecules, atoms numbered as in the SMILES, hydrogens last)

bond: length (Å)
C1-S2: 1.764
S2=O3: 1.433
S2=O4: 1.435
S2-C5: 1.788
C5-S6: 1.803
S6-S7: 2.030
S7-C8: 1.810
C8-C9: 1.505
C9-F10: 1.359
C9-F11: 1.360

angle: value (degrees)
C1-S2-O3: 108.8
C1-S2-O4: 108.0
C1-S2-C5: 104.6
O3-S2-O4: 119.8
O3-S2-C5: 106.4
O4-S2-C5: 108.2
S2-C5-S6: 116.1
C5-S6-S7: 105.0
S6-S7-C8: 106.3
S7-C8-C9: 113.8
C8-C9-F10: 109.0
C8-C9-F11: 110.5
F10-C9-F11: 106.7